Calculated conformers of Oc1cccc(OCF)c1 (gas phase, atoms numbered as in the SMILES, hydrogens last, ±0.004 eV)

conformer,shape,relative energy (eV)
1,H11-O1-C2-C3 1°; C5-C6-O7-C8 164°; C6-O7-C8-F9 78°,0.000
2,H11-O1-C2-C3 -1°; C5-C6-O7-C8 -17°; C6-O7-C8-F9 78°,0.001
3,H11-O1-C2-C3 178°; C5-C6-O7-C8 160°; C6-O7-C8-F9 79°,0.008
4,H11-O1-C2-C3 0°; C5-C6-O7-C8 -180°; C6-O7-C8-F9 -180°,0.136
5,H11-O1-C2-C3 0°; C5-C6-O7-C8 1°; C6-O7-C8-F9 180°,0.145